A molecule relaxed and distorted: calculated positions (nm); atoms in the order of the SMILES, hydrogens last

# c1ccc(OCOCOC[C@H]2CO2)cc1

Relaxed:
atom x y z
C1 0.4465 -0.2487 0.0260
C2 0.4319 -0.1916 0.1522
C3 0.3304 -0.1005 0.1765
C4 0.2422 -0.0659 0.0743
O5 0.1457 0.0254 0.1083
C6 0.0707 0.0823 0.0041
O7 -0.0233 -0.0064 -0.0501
C8 -0.1307 -0.0327 0.0375
O9 -0.2164 0.0762 0.0514
C10 -0.2872 0.1060 -0.0678
C11 -0.3868 0.2127 -0.0372
C12 -0.5095 0.2239 -0.1156
O13 -0.5117 0.1691 0.0163
C14 0.2548 -0.1230 -0.0519
C15 0.3580 -0.2139 -0.0749
H16 0.5257 -0.3197 0.0069
H17 0.5000 -0.2178 0.2319
H18 0.3178 -0.0546 0.2736
H19 0.0213 0.1684 0.0486
H20 0.1356 0.1121 -0.0781
H21 -0.0941 -0.0558 0.1374
H22 -0.1825 -0.1184 -0.0060
H23 -0.2181 0.1401 -0.1454
H24 -0.3395 0.0168 -0.1039
H25 -0.3471 0.3017 0.0104
H26 -0.5282 0.1526 -0.1950
H27 -0.5572 0.3204 -0.1262
H28 0.1843 -0.1004 -0.1303
H29 0.3676 -0.2583 -0.1731

29.0 kJ/mol higher:
atom x y z
C1 0.4465 -0.2487 0.0260
C2 0.4319 -0.1916 0.1522
C3 0.3304 -0.1005 0.1765
C4 0.2422 -0.0659 0.0743
O5 0.1457 0.0254 0.1083
C6 0.0707 0.0823 0.0041
O7 -0.0233 -0.0064 -0.0501
C8 -0.1307 -0.0327 0.0375
O9 -0.2164 0.0762 0.0514
C10 -0.2872 0.1060 -0.0678
C11 -0.3868 0.2127 -0.0372
C12 -0.5095 0.2239 -0.1156
O13 -0.5117 0.1691 0.0163
C14 0.2492 -0.1212 -0.0582
C15 0.3580 -0.2139 -0.0749
H16 0.5257 -0.3197 0.0069
H17 0.5000 -0.2178 0.2319
H18 0.3178 -0.0546 0.2736
H19 0.0213 0.1684 0.0486
H20 0.1356 0.1121 -0.0781
H21 -0.0941 -0.0558 0.1374
H22 -0.1825 -0.1184 -0.0060
H23 -0.2181 0.1401 -0.1454
H24 -0.3395 0.0168 -0.1039
H25 -0.3471 0.3017 0.0104
H26 -0.5282 0.1526 -0.1950
H27 -0.5572 0.3204 -0.1262
H28 0.1843 -0.1004 -0.1303
H29 0.3676 -0.2583 -0.1731